# Bond lengths and angles of C=C[C@H](OC/C=C/B(O)O)c1ccc(Cl)cc1, computed (gas phase, atoms numbered as in the SMILES, hydrogens last)

bond	length (Å)
C1=C2	1.332
C2-C3	1.503
C3-O4	1.419
O4-C5	1.421
C5-C6	1.498
C6=C7	1.339
C7-B8	1.558
B8-O9	1.369
B8-O10	1.360
C3-C11	1.511
C11:C12	1.391
C12:C13	1.392
C13:C14	1.386
C14-Cl15	1.733
C14:C16	1.389
C16:C17	1.387
C17:C11	1.395

angle	value (degrees)
C1-C2-C3	123.3
C2-C3-O4	111.1
C2-C3-C11	110.8
O4-C3-C11	108.1
C3-O4-C5	113.4
O4-C5-C6	112.4
C5-C6-C7	124.2
C6-C7-B8	122.5
C7-B8-O9	123.0
C7-B8-O10	119.1
O9-B8-O10	117.9
C3-C11-C12	121.9
C3-C11-C17	119.0
C12-C11-C17	119.1